## Calculated electron affinities of radicals (gas phase, 298.15 K, machine-learned potential, ±2 kJ/mol)

radical	anion	electron affinity (kJ/mol)
[CH2]C(=O)OC(C)COC	[CH2-]C(=O)OC(C)COC	179